Relaxed molecules, calculated positions (Å). Atoms in the order of the SMILES, hydrogens last

atom x y z
C1 1.538 0.501 -2.948
C2 0.582 0.041 -1.893
O3 0.094 -1.057 -1.813
O4 0.314 1.032 -1.017
C5 -0.619 0.708 -0.008
C6 -1.040 1.935 0.822
O7 -1.502 3.016 0.583
N8 -0.671 1.298 1.974
C9 -0.066 0.129 1.322
C10 -0.604 -1.211 1.767
N11 0.110 -2.267 1.064
H12 2.433 0.904 -2.480
H13 1.788 -0.330 -3.596
H14 1.077 1.302 -3.524
H15 -1.452 0.138 -0.415
H16 -0.625 1.635 2.921
H17 1.024 0.135 1.343
H18 -1.692 -1.212 1.623
H19 -0.421 -1.324 2.838
H20 -0.060 -2.202 0.067
H21 -0.205 -3.176 1.370

SMILES: CC(=O)O[C@@H]1C(=O)N[C@H]1CN


atom x y z
C1 -2.043 -3.314 -0.891
C2 -1.690 -2.462 0.333
C3 -2.750 -1.383 0.519
C4 -1.658 -3.362 1.572
C5 -0.315 -1.888 0.130
C6 0.025 -0.590 0.102
C7 1.393 -0.150 -0.093
C8 1.828 1.128 -0.138
C9 0.992 2.308 -0.023
C10 1.423 3.582 -0.047
C11 2.835 4.056 -0.216
N12 3.094 4.728 -1.494
H13 -1.295 -4.091 -1.052
H14 -2.095 -2.699 -1.789
H15 -3.010 -3.799 -0.748
H16 -2.538 -0.766 1.393
H17 -3.727 -1.847 0.665
H18 -2.814 -0.734 -0.354
H19 -2.625 -3.848 1.713
H20 -0.901 -4.141 1.468
H21 -1.430 -2.784 2.466
H22 0.474 -2.626 -0.002
H23 -0.742 0.162 0.232
H24 2.129 -0.938 -0.205
H25 2.889 1.283 -0.283
H26 -0.074 2.148 0.082
H27 0.677 4.368 0.028
H28 3.540 3.232 -0.123
H29 3.078 4.762 0.579
H30 2.508 5.550 -1.574
H31 2.824 4.116 -2.254

SMILES: CC(C)(C)/C=C/C=C\C=C/CN